Effects of one substituent (computed, isolated molecules, 298.15 K, ±0.6 kcal/mol)

Addition of hydrogen cyanide to the carbonyl group with C#N:

substituent,molecule,product,reaction enthalpy (kcal/mol)
trifluoromethyl,O=C(O)C(=O)C(F)(F)F,N#CC(O)(C(=O)O)C(F)(F)F,-17.0
H,O=CC(=O)O,N#CC(O)C(=O)O,-15.6
fluoromethyl,O=C(O)C(=O)CF,N#CC(O)(CF)C(=O)O,-14.0
carboxymethyl,O=C(O)CC(=O)C(=O)O,N#CC(O)(CC(=O)O)C(=O)O,-13.2
benzyl,O=C(O)C(=O)Cc1ccccc1,N#CC(O)(Cc1ccccc1)C(=O)O,-12.4
4-cyanophenyl,N#Cc1ccc(C(=O)C(=O)O)cc1,N#Cc1ccc(C(O)(C#N)C(=O)O)cc1,-9.9
isopropenyl,C=C(C)C(=O)C(=O)O,C=C(C)C(O)(C#N)C(=O)O,-8.7
4-fluorophenyl,O=C(O)C(=O)c1ccc(F)cc1,N#CC(O)(C(=O)O)c1ccc(F)cc1,-8.4

Bond dissociation enthalpy:

substituent,molecule,product,bond dissociation enthalpy (kcal/mol)
ethynyl,C#CCC(N)CCO,C#C[CH2] + N[CH]CCO,73.9
cyclopropyl,NC(CCO)CC1CC1,N[CH]CCO + [CH2]C1CC1,81.7
methoxy,COCC(N)CCO,[CH2]OC + N[CH]CCO,82.1
hydroxy,NC(CO)CCO,N[CH]CCO + [CH2]O,82.4
nitro,NC(CCO)C[N+](=O)[O-],N[CH]CCO + [CH2][N+](=O)[O-],83.5
chloro,NC(CCl)CCO,N[CH]CCO + [CH2]Cl,84.4
bromo,NC(CBr)CCO,N[CH]CCO + [CH2]Br,84.7
H,CC(N)CCO,[CH3] + N[CH]CCO,85.0

substituent,molecule,product,bond dissociation enthalpy (kcal/mol)
carboxymethyl,O=C(O)CCC(O)(O)c1ccncc1,O=C(O)CC[C](O)c1ccncc1 + [OH],86.8
2-hydroxyethyl,OCCCC(O)(O)c1ccncc1,OCCC[C](O)c1ccncc1 + [OH],86.9
benzyl,OC(O)(CCc1ccccc1)c1ccncc1,[OH] + O[C](CCc1ccccc1)c1ccncc1,87.5
chloro,OC(O)(CCl)c1ccncc1,[OH] + O[C](CCl)c1ccncc1,88.1
H,CC(O)(O)c1ccncc1,C[C](O)c1ccncc1 + [OH],88.1
2-thienyl,OC(O)(Cc1cccs1)c1ccncc1,[OH] + O[C](Cc1cccs1)c1ccncc1,88.2
phenyl,OC(O)(Cc1ccccc1)c1ccncc1,[OH] + O[C](Cc1ccccc1)c1ccncc1,88.4